Calculated positions (Å), a molecule relaxed and distorted. Atoms in the order of the SMILES, hydrogens last

# NCCC(=O)C[C@H](O)CC(=O)O

Relaxed:
atom x y z
N1 2.445 -0.384 -0.964
C2 2.586 -0.876 0.416
C3 1.219 -1.118 1.038
C4 0.367 0.133 1.037
O5 0.874 1.230 0.930
C6 -1.135 -0.013 1.199
C7 -1.924 1.022 0.397
O8 -3.233 1.176 0.923
C9 -2.009 0.707 -1.103
C10 -0.639 0.554 -1.709
O11 0.009 1.455 -2.180
O12 -0.187 -0.703 -1.585
H13 2.285 0.618 -0.948
H14 3.302 -0.535 -1.480
H15 3.129 -1.819 0.390
H16 3.151 -0.180 1.038
H17 1.328 -1.441 2.078
H18 0.687 -1.909 0.511
H19 -1.446 -1.028 0.946
H20 -1.359 0.155 2.256
H21 -1.444 1.989 0.529
H22 -3.714 0.357 0.782
H23 -2.568 -0.221 -1.239
H24 -2.529 1.523 -1.595
H25 0.804 -0.690 -1.666

1.262 eV higher:
atom x y z
N1 2.445 -0.384 -0.964
C2 2.586 -0.876 0.416
C3 1.219 -1.118 1.038
C4 0.367 0.133 1.037
O5 0.874 1.230 0.930
C6 -1.135 -0.013 1.199
C7 -1.924 1.022 0.397
O8 -3.233 1.176 0.923
C9 -2.009 0.707 -1.103
C10 -0.561 0.661 -1.766
O11 0.009 1.455 -2.180
O12 -0.187 -0.703 -1.585
H13 2.285 0.618 -0.948
H14 3.302 -0.535 -1.480
H15 3.129 -1.819 0.390
H16 3.151 -0.180 1.038
H17 1.328 -1.441 2.078
H18 0.687 -1.909 0.511
H19 -1.446 -1.028 0.946
H20 -1.359 0.155 2.256
H21 -1.444 1.989 0.529
H22 -3.714 0.357 0.782
H23 -2.568 -0.221 -1.239
H24 -2.529 1.523 -1.595
H25 0.804 -0.690 -1.666